# Calculated proton affinities (isolated molecules, 298.15 K, machine-learned potential, ±0.5 kcal/mol)

## NC(=O)c1ccc(C(=O)OO)o1

ion formed	atom	proton affinity (kcal/mol)
NC(=[OH+])c1ccc(C(=O)OO)o1	O	203.0
NC(=O)c1ccc(C(=[OH+])OO)o1	O	191.6

## Nc1nccc(C=O)n1

ion formed	atom	proton affinity (kcal/mol)
Nc1nccc(C=O)[nH+]1	N	216.7
Nc1nc(C=O)cc[nH+]1	N	213.7
[NH3+]c1nccc(C=O)n1	N	198.2
Nc1nccc(C=[OH+])n1	O	197.9